Bond strengths of CN=C(C)C1CCC1, calculated (isolated molecules, 298.15 K, machine-learned potential, ±0.02 eV):

| bond | radicals formed | bond dissociation enthalpy (eV) |
| --- | --- | --- |
| C-N | methyl radical, [CH3] + CC(=[N])C1CCC1 | 3.145 |
| C-C | CN=[C]C1CCC1 + methyl radical, [CH3] | 3.768 |
| C-H | CN=C(C)[C]1CCC1 + hydrogen atom, [H] | 3.785 |
| C-C | C[C]=NC + [CH]1CCC1 | 3.791 |
| C-H | [CH2]N=C(C)C1CCC1 + hydrogen atom, [H] | 3.801 |
| C-H | [CH2]C(=NC)C1CCC1 + hydrogen atom, [H] | 4.000 |
| C-H | CN=C(C)C1C[CH]C1 + hydrogen atom, [H] | 4.336 |
| C-H | CN=C(C)C1[CH]CC1 + hydrogen atom, [H] | 4.357 |